Calculated bonds broken and formed (gas phase, 298.15 K, bond dissociation enthalpies in kcal/mol, ±0.6 kcal/mol)

C=Cc1ccc2ccc(C(N)=O)cc2n1 + hydrogen, [H][H] → C=Cc1ccc2ccccc2n1 + formamide, NC=O; broken C-C in C=Cc1ccc2ccc(C(N)=O)cc2n1 100.9, H-H in hydrogen, [H][H] 104.1; formed C-H in C=Cc1ccc2ccccc2n1 112.7, C-H in formamide, NC=O 93.8; ΔH 205.0 - 206.5 = -1.5 kcal/mol

C=Cc1ccc2ccc(C)cc2n1 + ammonia, N → C=Cc1ccc2ccc(CN)cc2n1 + hydrogen, [H][H]; broken C-H in C=Cc1ccc2ccc(C)cc2n1 89.1, N-H in ammonia, N 107.2; formed C-N in C=Cc1ccc2ccc(CN)cc2n1 72.7, H-H in hydrogen, [H][H] 104.1; ΔH 196.3 - 176.8 = 19.5 kcal/mol

C=Cc1ccc2ccc(C3CC3)nc2c1 + chloromethane, CCl → methane, C + C=Cc1ccc2c(Cl)cc(C3CC3)nc2c1; broken H-C in C=Cc1ccc2ccc(C3CC3)nc2c1 112.3, C-Cl in chloromethane, CCl 83.6; formed H-C in methane, C 104.7, C-Cl in C=Cc1ccc2c(Cl)cc(C3CC3)nc2c1 95.2; ΔH 195.9 - 199.9 = -4.0 kcal/mol